**Computed enthalpies of homolysis (gas phase, 298.15 K, ±0.02 eV)**

**CCC(Cl)COC**

bond  radicals formed                         enthalpy of homolysis (eV)
C-H   [CH2]CC(Cl)COC + [H] (hydrogen atom)    4.412
C-H   C[CH]C(Cl)COC + [H] (hydrogen atom)     4.266
C-H   CC[C](Cl)COC + [H] (hydrogen atom)      4.224
C-H   [CH2]OCC(Cl)CC + [H] (hydrogen atom)    4.208
C-H   CCC(Cl)[CH]OC + [H] (hydrogen atom)     4.069
C-C   [CH3] (methyl radical) + [CH2]C(Cl)COC  3.918
C-C   [CH2]C (ethyl radical) + COC[CH]Cl      3.873
C-Cl  CC[CH]COC + [Cl] (chlorine atom)        3.744
C-O   [CH2]C(Cl)CC + C[O] (methoxy radical)   3.700
C-C   CC[CH]Cl + [CH2]OC                      3.697
C-O   CCC(Cl)C[O] + [CH3] (methyl radical)    3.622

**CCC(Cl)Cl**

bond  radicals formed                        enthalpy of homolysis (eV)
C-H   [CH2]CC(Cl)Cl + [H] (hydrogen atom)    4.422
C-H   C[CH]C(Cl)Cl + [H] (hydrogen atom)     4.291
C-H   CC[C](Cl)Cl + [H] (hydrogen atom)      4.116
C-C   [CH3] (methyl radical) + [CH2]C(Cl)Cl  3.952
C-C   [CH2]C (ethyl radical) + Cl[CH]Cl      3.803
C-Cl  CC[CH]Cl + [Cl] (chlorine atom)        3.475

**CCC(Cl)NC(C)=O**

bond  radicals formed                             enthalpy of homolysis (eV)
N-H   CCC(Cl)[N]C(C)=O + [H] (hydrogen atom)      4.701
C-H   [CH2]CC(Cl)NC(C)=O + [H] (hydrogen atom)    4.436
C-H   C[CH]C(Cl)NC(C)=O + [H] (hydrogen atom)     4.264
C-H   [CH2]C(=O)NC(Cl)CC + [H] (hydrogen atom)    4.262
C-N   CCC([NH])Cl + C[C]=O (acetyl radical)       4.156
C-H   CC[C](Cl)NC(C)=O + [H] (hydrogen atom)      4.149
C-N   CC[CH]Cl + CC([NH])=O                       4.122
C-C   [CH3] (methyl radical) + [CH2]C(Cl)NC(C)=O  3.923
C-C   CCC(Cl)N[C]=O + [CH3] (methyl radical)      3.873
C-C   [CH2]C (ethyl radical) + CC(=O)N[CH]Cl      3.736
C-Cl  CC[CH]NC(C)=O + [Cl] (chlorine atom)        3.475

**CCC(Cl)OC(F)(F)F**

bond  radicals formed                               enthalpy of homolysis (eV)
C-F   CCC(Cl)O[C](F)F + [F] (fluorine atom)         5.512
C-H   [CH2]CC(Cl)OC(F)(F)F + [H] (hydrogen atom)    4.427
C-O   CCC([O])Cl + F[C](F)F                         4.378
C-H   C[CH]C(Cl)OC(F)(F)F + [H] (hydrogen atom)     4.313
C-H   CC[C](Cl)OC(F)(F)F + [H] (hydrogen atom)      4.269
C-O   CC[CH]Cl + [O]C(F)(F)F                        4.184
C-C   [CH2]C (ethyl radical) + FC(F)(F)O[CH]Cl      3.991
C-C   [CH3] (methyl radical) + [CH2]C(Cl)OC(F)(F)F  3.978
C-Cl  CC[CH]OC(F)(F)F + [Cl] (chlorine atom)        3.612

**CCC(Cl)Oc1ccccc1**

bond  radicals formed                               enthalpy of homolysis (eV)
C-H   CCC(Cl)Oc1cc[c]cc1 + [H] (hydrogen atom)      4.929
C-H   CCC(Cl)Oc1[c]cccc1 + [H] (hydrogen atom)      4.894
C-H   CCC(Cl)Oc1c[c]ccc1 + [H] (hydrogen atom)      4.891
C-H   [CH2]CC(Cl)Oc1ccccc1 + [H] (hydrogen atom)    4.415
C-O   CCC([O])Cl + [c]1ccccc1 (phenyl radical)      4.375
C-H   C[CH]C(Cl)Oc1ccccc1 + [H] (hydrogen atom)     4.284
C-H   CC[C](Cl)Oc1ccccc1 + [H] (hydrogen atom)      4.168
C-C   [CH3] (methyl radical) + [CH2]C(Cl)Oc1ccccc1  3.943
C-C   [CH2]C (ethyl radical) + Cl[CH]Oc1ccccc1      3.883
C-Cl  CC[CH]Oc1ccccc1 + [Cl] (chlorine atom)        3.647
C-O   CC[CH]Cl + [O]c1ccccc1 (phenoxy radical)      2.939

**CCC(Cl)S(C)(=O)=O**

bond  radicals formed                                enthalpy of homolysis (eV)
C-H   [CH2]S(=O)(=O)C(Cl)CC + [H] (hydrogen atom)    4.546
C-H   [CH2]CC(Cl)S(C)(=O)=O + [H] (hydrogen atom)    4.429
C-H   C[CH]C(Cl)S(C)(=O)=O + [H] (hydrogen atom)     4.277
C-H   CC[C](Cl)S(C)(=O)=O + [H] (hydrogen atom)      4.169
C-C   [CH3] (methyl radical) + [CH2]C(Cl)S(C)(=O)=O  3.945
C-C   [CH2]C (ethyl radical) + CS(=O)(=O)[CH]Cl      3.887
C-Cl  CC[CH]S(C)(=O)=O + [Cl] (chlorine atom)        3.572
C-S   CCC(Cl)[S](=O)=O + [CH3] (methyl radical)      3.165
C-S   CC[CH]Cl + C[S](=O)=O                          2.889

**CCC(Cl)c1ccc(N)cc1**

bond  radicals formed                                 enthalpy of homolysis (eV)
C-H   CCC(Cl)c1c[c]c(N)cc1 + [H] (hydrogen atom)      4.910
C-H   CCC(Cl)c1[c]cc(N)cc1 + [H] (hydrogen atom)      4.888
C-N   CCC(Cl)c1cc[c]cc1 + [NH2] (amino radical)       4.535
C-C   CC[CH]Cl + Nc1cc[c]cc1                          4.411
C-H   [CH2]CC(Cl)c1ccc(N)cc1 + [H] (hydrogen atom)    4.409
C-H   C[CH]C(Cl)c1ccc(N)cc1 + [H] (hydrogen atom)     4.246
N-H   CCC(Cl)c1ccc([NH])cc1 + [H] (hydrogen atom)     3.944
C-C   [CH3] (methyl radical) + [CH2]C(Cl)c1ccc(N)cc1  3.906
C-H   CC[C](Cl)c1ccc(N)cc1 + [H] (hydrogen atom)      3.736
C-C   [CH2]C (ethyl radical) + Nc1ccc([CH]Cl)cc1      3.304
C-Cl  CC[CH]c1ccc(N)cc1 + [Cl] (chlorine atom)        3.171

**CCC(Cl)c1ccc([N+](=O)[O-])cc1**

bond  radicals formed                                            enthalpy of homolysis (eV)
C-H   CCC(Cl)c1c[c]c([N+](=O)[O-])cc1 + [H] (hydrogen atom)      5.012
C-H   CCC(Cl)c1[c]cc([N+](=O)[O-])cc1 + [H] (hydrogen atom)      4.928
C-H   [CH2]CC(Cl)c1ccc([N+](=O)[O-])cc1 + [H] (hydrogen atom)    4.419
C-C   CC[CH]Cl + O=[N+]([O-])c1cc[c]cc1                          4.373
C-H   C[CH]C(Cl)c1ccc([N+](=O)[O-])cc1 + [H] (hydrogen atom)     4.249
C-C   [CH3] (methyl radical) + [CH2]C(Cl)c1ccc([N+](=O)[O-])cc1  3.920
C-H   CC[C](Cl)c1ccc([N+](=O)[O-])cc1 + [H] (hydrogen atom)      3.697
C-C   [CH2]C (ethyl radical) + O=[N+]([O-])c1ccc([CH]Cl)cc1      3.299
C-N   CCC(Cl)c1cc[c]cc1 + O=[N+][O-]                             3.191
C-Cl  CC[CH]c1ccc([N+](=O)[O-])cc1 + [Cl] (chlorine atom)        3.095